Geometry (calculated, gas phase, Å, at the energy minimum)

25
C10H12N2S
H 1.57 0.34 2.11
H 0.13 2.31 -3.68
H -0.27 1.67 1.40
H 0.91 -3.08 0.73
S -2.68 0.26 0.51
C -0.74 -1.69 0.73
H -0.84 -1.71 -0.36
H 2.05 1.07 0.60
H 2.70 -1.34 0.73
C -0.39 1.91 -2.82
C 0.69 -2.07 1.09
H 0.81 -2.09 2.18
C -1.10 -0.30 1.23
C -0.45 1.11 -0.60
H 1.37 1.78 -1.56
H -1.21 -0.30 2.32
H 1.57 -1.07 -0.59
C -1.82 0.94 -0.86
H -1.45 -2.41 1.12
N -1.69 1.76 -2.99
C 1.38 0.33 1.04
C 0.30 1.61 -1.64
C 1.67 -1.06 0.50
N -2.43 1.25 -1.98
C -0.07 0.77 0.81
SMILES: c1cc2c(nn1)S[C@H]1CCCC[C@@H]21

28
C12H15F
H -3.03 0.19 1.83
C -0.65 0.54 0.55
H -0.26 0.81 -2.13
C -2.18 0.36 2.50
H -1.77 -0.61 2.79
H 2.59 0.10 0.92
F 1.56 -2.40 -4.67
H -0.95 3.22 0.98
H -2.54 2.50 0.79
H 1.71 -1.20 1.72
C -1.69 2.59 1.46
H -1.39 0.51 -0.24
C 0.31 -0.11 -2.18
C 1.84 -2.42 -2.34
H -2.04 3.10 2.36
H 2.00 -2.28 -0.22
C 1.59 -1.82 -1.10
C 0.55 -0.69 -3.42
H 1.44 0.46 2.22
H -2.55 0.86 3.40
C 0.81 -0.67 -1.00
C -1.12 1.22 1.80
C 0.53 -0.06 0.33
H 0.17 -0.25 -4.33
C 1.31 -1.84 -3.47
H 2.44 -3.31 -2.42
C 1.62 -0.17 1.35
H -0.29 1.36 2.49
SMILES: C/C(=C\C(C)C)c1ccc(F)cc1

39
C12H18N4O3SSi
N 2.77 2.14 3.92
C 2.73 3.21 3.13
C -2.07 -3.33 -3.11
H -2.45 -2.96 -4.06
H -1.02 0.89 1.55
C 0.59 -0.16 1.92
H 0.78 -0.92 2.67
C 0.43 -2.32 0.30
C 0.70 2.48 0.22
C 1.36 1.09 2.28
H -2.80 -0.71 -1.30
O -1.46 2.60 1.15
C -0.39 -2.81 -0.68
H -0.25 4.28 0.92
H 3.28 4.08 3.47
C -1.92 -0.50 -1.91
H -2.19 3.16 1.43
N 2.09 3.33 1.97
H 1.09 -2.58 -3.55
C 2.07 1.09 3.48
H -2.93 -3.57 -2.47
H -1.53 -4.26 -3.29
H -0.94 3.61 -0.58
N -0.32 -4.30 0.92
O 0.52 -3.20 1.30
H -2.25 -0.01 -2.83
N -0.81 -4.05 -0.20
S 1.35 -0.85 0.36
Si -0.98 -2.07 -2.29
C 1.40 2.27 1.53
C -0.52 3.36 0.39
O -0.78 -0.01 1.82
H -1.29 0.20 -1.36
H 2.08 0.20 4.10
H 0.21 -1.25 -4.30
C 0.51 -1.68 -3.35
H 1.40 2.99 -0.45
H 1.17 -0.96 -2.85
H 0.41 1.54 -0.24
SMILES: C[Si](C)(C)c1nnoc1S[C@H](O)c1cncnc1CCO

39
C14H16N4O5
C 2.02 -1.03 -2.12
H -0.81 0.00 3.46
C -2.26 1.78 0.62
N 2.33 1.50 -0.48
O -1.83 -2.33 0.68
C -1.92 -0.98 0.65
H 2.23 -0.38 3.59
H 3.02 -1.17 -1.73
H -3.65 1.46 2.21
C -2.80 -0.38 1.54
N 0.55 -1.08 -4.04
H 0.41 -0.84 -5.91
C 1.77 -1.29 -3.40
O 2.32 1.19 1.71
C -0.20 -0.92 -1.10
H -0.20 -1.56 -3.56
H -1.42 2.79 -1.69
C -1.14 -0.18 -0.22
O 1.17 -0.79 1.86
H 0.19 0.31 4.89
C 1.64 0.36 -0.21
C 1.22 -0.67 3.30
O 0.60 -1.61 -5.37
N 2.77 2.05 0.55
H -0.27 1.53 -2.12
H 1.02 -1.68 3.64
C 0.18 0.30 3.80
O -0.56 -1.93 -1.70
H 0.38 1.31 3.45
H -3.37 -1.01 2.21
C -1.35 1.20 -0.27
N 1.10 -0.48 -1.19
C 1.68 0.19 1.16
H 0.11 2.68 -0.85
C -2.96 1.00 1.53
H -2.43 2.84 0.57
H -1.42 -2.61 -0.16
C -0.69 2.09 -1.29
H 2.56 -1.67 -4.03
SMILES: CCOc1onnc1N(/C=C\NO)C(=O)c1c(C)cccc1O

27
C9H11ClNO3PS
O 2.59 0.35 -0.82
C -1.61 0.33 1.11
H 0.92 -2.84 -2.13
H 0.93 -1.31 -3.06
H -3.67 0.77 1.94
C 2.54 -0.11 0.53
Cl -4.04 -1.30 -1.40
C -1.89 1.12 2.35
C 0.44 -2.28 -2.93
H 2.48 -1.19 0.48
H 0.76 -0.95 -0.90
C -0.22 -0.72 -0.50
O -1.03 1.61 3.03
O -3.19 1.23 2.64
H 0.64 2.85 1.90
H 2.64 1.31 -0.80
C 1.33 2.30 1.27
H 3.46 0.14 1.06
H 0.53 -2.84 -3.86
H 2.35 2.61 1.53
S -1.32 -2.10 -2.65
C -1.35 -1.16 -1.18
P 1.18 0.50 1.64
H 1.13 2.53 0.23
N -2.71 -0.09 0.47
C -0.31 0.04 0.67
C -2.59 -0.80 -0.63
SMILES: CSc1cc([P@](C)CO)c(C(=O)O)nc1Cl

21
C7H9NO4
H -2.43 0.27 0.25
H 0.41 0.48 -1.76
O 0.34 -2.91 0.30
C -0.06 1.41 0.23
H -1.34 2.97 0.90
O 2.39 -3.77 -0.04
O 1.20 0.09 1.37
H 1.89 -4.58 0.11
H 2.52 -1.42 -1.23
C 0.54 0.52 -0.70
N 0.31 1.17 1.46
H 3.09 -1.39 0.43
C -2.97 1.18 -0.02
H -0.57 3.28 -0.67
H -3.82 0.93 -0.63
H -3.31 1.67 0.90
C -1.04 2.51 -0.05
C 2.19 -1.43 -0.19
C 1.50 -2.76 0.06
O -2.15 2.06 -0.78
C 1.31 -0.27 0.08
SMILES: COCc1cc(CC(=O)O)on1